## Reaction enthalpies from bond strengths (calculated, gas phase, 298.15 K, bond dissociation enthalpies in kcal/mol, ±0.5 kcal/mol)

O=[N+]([O-])c1c[nH]cn1 + CCl → C + O=[N+]([O-])c1nc[nH]c1Cl; broken H-C in O=[N+]([O-])c1c[nH]cn1 122.9, C-Cl in CCl 83.6; formed H-C in C 104.7, C-Cl in O=[N+]([O-])c1nc[nH]c1Cl 100.4; ΔH 206.5 - 205.1 = 1.4 kcal/mol

CCCCCP(C)(C)=O + N → CCN + CCCP(C)(C)=O; broken C-C in CCCCCP(C)(C)=O 88.7, N-H in N 107.2; formed C-N in CCN 85.1, C-H in CCCP(C)(C)=O 101.6; ΔH 195.9 - 186.7 = 9.2 kcal/mol